## Bonds broken and formed (calculated, gas phase, 298.15 K, bond dissociation enthalpies in kJ/mol, ±2 kJ/mol)

CC(OS(C)(=O)=O)c1ccncc1 + ammonia (N) -> methylamine (CN) + CS(=O)(=O)OCc1ccncc1: ΔH 63.7 kJ/mol
  broken: C-C in CC(OS(C)(=O)=O)c1ccncc1 329.8, N-H in ammonia (N) 448.6
  formed: C-N in methylamine (CN) 352.4, C-H in CS(=O)(=O)OCc1ccncc1 362.3

COC(C)OS(C)(=O)=O + hydrogen bromide (Br) -> CC(Br)OS(C)(=O)=O + methanol (CO): ΔH 20.8 kJ/mol
  broken: C-O in COC(C)OS(C)(=O)=O 384.4, Br-H in hydrogen bromide (Br) 364.7
  formed: C-Br in CC(Br)OS(C)(=O)=O 290.2, O-H in methanol (CO) 438.1

CP(C)CCOS(C)(=O)=O + ammonia (N) -> CS(=O)(=O)OCN + CP(C)C: ΔH 12.6 kJ/mol
  broken: C-C in CP(C)CCOS(C)(=O)=O 356.8, N-H in ammonia (N) 448.6
  formed: C-N in CS(=O)(=O)OCN 385.1, C-H in CP(C)C 407.7